# Calculated enthalpies of homolysis (isolated molecules, 298.15 K, from a machine-learned potential, ±0.5 kcal/mol)

## O=C1C=CC(=O)C(C(F)F)=C1

bond: radicals formed; enthalpy of homolysis (kcal/mol)
- C-H: O=C1C=CC(=O)C([C](F)F)=C1 + [H] (hydrogen atom); 87.9
- C-F: O=C1C=CC(=O)C([CH]F)=C1 + [F] (fluorine atom); 100.3
- C-C: O=C1[C]=CC(=O)C=C1 + F[CH]F; 104.5
- C-H: O=C1C=[C]C(=O)C(C(F)F)=C1 + [H] (hydrogen atom); 113.4
- C-H: O=C1[C]=CC(=O)C(C(F)F)=C1 + [H] (hydrogen atom); 113.4
- C-H: O=C1[C]=C(C(F)F)C(=O)C=C1 + [H] (hydrogen atom); 114.7

## N#CC1CCCC1C1CC1

- C-H: N#C[C]1CCCC1C1CC1 + [H] (hydrogen atom); 88.2
- C-H: N#CC1CCC[C]1C1CC1 + [H] (hydrogen atom); 94.6
- C-H: N#CC1C[CH]CC1C1CC1 + [H] (hydrogen atom); 97.0
- C-C: N#CC1[CH]CCC1 + [CH]1CC1; 97.1
- C-H: N#CC1CC[CH]C1C1CC1 + [H] (hydrogen atom); 97.3
- C-H: N#CC1[CH]CCC1C1CC1 + [H] (hydrogen atom); 97.4
- C-H: N#CC1CCCC1[C]1CC1 + [H] (hydrogen atom); 106.7
- C-H: N#CC1CCCC1C1[CH]C1 + [H] (hydrogen atom); 108.9
- C-C: [C]#N + [CH]1CCCC1C1CC1; 118.8

## N#CC(O)CCN

- C-C: N#C[CH]O + [CH2]CN; 83.1
- C-H: N#C[C](O)CCN + [H] (hydrogen atom); 84.8
- C-C: [CH2]C(O)C#N + [CH2]N; 88.6
- C-O: N#C[CH]CCN + [OH] (hydroxyl radical); 89.3
- C-N: [CH2]CC(O)C#N + [NH2] (amino radical); 89.6
- C-H: N#CC(O)C[CH]N + [H] (hydrogen atom); 93.3
- N-H: N#CC(O)CC[NH] + [H] (hydrogen atom); 100.7
- C-H: N#CC(O)[CH]CN + [H] (hydrogen atom); 101.9
- O-H: N#CC([O])CCN + [H] (hydrogen atom); 109.7
- C-C: [C]#N + NCC[CH]O; 113.3

## NC(=O)c1ccc(Cc2ccccc2)o1

- C-H: NC(=O)c1ccc([CH]c2ccccc2)o1 + [H] (hydrogen atom); 79.5
- C-C: [CH2]c1ccc(C(N)=O)o1 + [c]1ccccc1 (phenyl radical); 86.8
- C-N: [NH2] (amino radical) + O=[C]c1ccc(Cc2ccccc2)o1; 99.8
- C-C: NC(=O)c1cc[c]o1 + [CH2]c1ccccc1 (benzyl radical); 100.4
- C-C: N[C]=O + [c]1ccc(Cc2ccccc2)o1; 110.2
- C-H: NC(=O)c1ccc(Cc2c[c]ccc2)o1 + [H] (hydrogen atom); 112.8
- C-H: NC(=O)c1ccc(Cc2[c]cccc2)o1 + [H] (hydrogen atom); 112.9
- C-H: NC(=O)c1ccc(Cc2cc[c]cc2)o1 + [H] (hydrogen atom); 113.0
- N-H: [NH]C(=O)c1ccc(Cc2ccccc2)o1 + [H] (hydrogen atom); 113.1
- C-H: NC(=O)c1c[c]c(Cc2ccccc2)o1 + [H] (hydrogen atom); 120.3
- C-H: NC(=O)c1[c]cc(Cc2ccccc2)o1 + [H] (hydrogen atom); 121.1